# Bond lengths and angles of C=C[C@H](N/C=C\c1ccc([N+](=O)[O-])cc1)C(N)=O, calculated (isolated molecules, atoms numbered as in the SMILES, hydrogens last)

bond	length (Å)
C1=C2	1.332
C2-C3	1.500
C3-N4	1.445
N4-C5	1.376
C5=C6	1.349
C6-C7	1.458
C7:C8	1.405
C8:C9	1.383
C9:C10	1.388
C10-N11	1.463
N11=O12	1.224
N11-O13	1.223
C10:C14	1.385
C14:C15	1.387
C3-C16	1.535
C16-N17	1.350
C16=O18	1.216
C15:C7	1.404
C1-H19	1.080
C1-H20	1.083
C2-H21	1.084
C3-H22	1.100
N4-H23	1.012
C5-H24	1.083
C6-H25	1.081
C8-H26	1.082
C9-H27	1.078
C14-H28	1.078
C15-H29	1.080
N17-H30	1.002
N17-H31	1.003

angle	value (degrees)
C1-C2-C3	123.5
C2-C3-N4	111.4
C2-C3-C16	112.5
N4-C3-C16	106.7
C3-N4-C5	118.4
N4-C5-C6	128.0
C5-C6-C7	127.8
C6-C7-C8	118.6
C6-C7-C15	123.4
C8-C7-C15	118.0
C7-C8-C9	121.6
C8-C9-C10	118.5
C9-C10-N11	119.1
C9-C10-C14	121.9